## Calculated enthalpies of homolysis (gas phase, 298.15 K, ±0.6 kcal/mol)

### CC(=O)OCC(=O)c1cccc(C#N)c1

| bond | radicals formed | enthalpy of homolysis (kcal/mol) |
| --- | --- | --- |
| C-O | CC([O])=O + [CH2]C(=O)c1cccc(C#N)c1 | 81.0 |
| C-C | [CH2]OC(C)=O + N#Cc1cccc([C]=O)c1 | 82.5 |
| C-H | CC(=O)O[CH]C(=O)c1cccc(C#N)c1 + [H] (hydrogen atom) | 90.2 |
| C-C | [CH3] (methyl radical) + N#Cc1cccc(C(=O)CO[C]=O)c1 | 96.7 |
| C-C | CC(=O)OC[C]=O + N#Cc1c[c]ccc1 | 98.0 |
| C-H | [CH2]C(=O)OCC(=O)c1cccc(C#N)c1 + [H] (hydrogen atom) | 98.8 |
| C-O | C[C]=O (acetyl radical) + N#Cc1cccc(C(=O)C[O])c1 | 100.7 |
| C-H | CC(=O)OCC(=O)c1[c]ccc(C#N)c1 + [H] (hydrogen atom) | 112.3 |
| C-H | CC(=O)OCC(=O)c1[c]c(C#N)ccc1 + [H] (hydrogen atom) | 113.4 |
| C-H | CC(=O)OCC(=O)c1c[c]cc(C#N)c1 + [H] (hydrogen atom) | 113.6 |
| C-H | CC(=O)OCC(=O)c1cc[c]c(C#N)c1 + [H] (hydrogen atom) | 114.8 |
| C-C | CC(=O)OCC(=O)c1c[c]ccc1 + [C]#N | 132.6 |

### CC(=O)OCC(=O)c1cccc(C(=O)O)c1

| bond | radicals formed | enthalpy of homolysis (kcal/mol) |
| --- | --- | --- |
| C-O | CC([O])=O + [CH2]C(=O)c1cccc(C(=O)O)c1 | 81.2 |
| C-C | [CH2]OC(C)=O + O=[C]c1cccc(C(=O)O)c1 | 82.4 |
| C-H | CC(=O)O[CH]C(=O)c1cccc(C(=O)O)c1 + [H] (hydrogen atom) | 90.2 |
| C-C | [CH3] (methyl radical) + O=[C]OCC(=O)c1cccc(C(=O)O)c1 | 96.3 |
| C-C | CC(=O)OC[C]=O + O=C(O)c1c[c]ccc1 | 98.5 |
| C-H | [CH2]C(=O)OCC(=O)c1cccc(C(=O)O)c1 + [H] (hydrogen atom) | 99.3 |
| C-O | C[C]=O (acetyl radical) + [O]CC(=O)c1cccc(C(=O)O)c1 | 100.7 |
| C-C | CC(=O)OCC(=O)c1c[c]ccc1 + O=[C]O | 106.7 |
| C-O | CC(=O)OCC(=O)c1cccc([C]=O)c1 + [OH] (hydroxyl radical) | 109.9 |
| O-H | CC(=O)OCC(=O)c1cccc(C([O])=O)c1 + [H] (hydrogen atom) | 110.0 |
| C-H | CC(=O)OCC(=O)c1[c]ccc(C(=O)O)c1 + [H] (hydrogen atom) | 112.2 |
| C-H | CC(=O)OCC(=O)c1[c]c(C(=O)O)ccc1 + [H] (hydrogen atom) | 112.7 |
| C-H | CC(=O)OCC(=O)c1c[c]cc(C(=O)O)c1 + [H] (hydrogen atom) | 113.1 |
| C-H | CC(=O)OCC(=O)c1cc[c]c(C(=O)O)c1 + [H] (hydrogen atom) | 115.0 |

### CC(=O)OCC(=O)c1cccc(C(C)=O)c1

| bond | radicals formed | enthalpy of homolysis (kcal/mol) |
| --- | --- | --- |
| C-O | CC([O])=O + [CH2]C(=O)c1cccc(C(C)=O)c1 | 81.3 |
| C-C | [CH2]OC(C)=O + CC(=O)c1cccc([C]=O)c1 | 82.3 |
| C-C | CC(=O)OCC(=O)c1cccc([C]=O)c1 + [CH3] (methyl radical) | 85.7 |
| C-H | CC(=O)O[CH]C(=O)c1cccc(C(C)=O)c1 + [H] (hydrogen atom) | 90.7 |
| C-C | [CH3] (methyl radical) + CC(=O)c1cccc(C(=O)CO[C]=O)c1 | 96.0 |
| C-H | [CH2]C(=O)c1cccc(C(=O)COC(C)=O)c1 + [H] (hydrogen atom) | 96.6 |
| C-C | CC(=O)OCC(=O)c1c[c]ccc1 + C[C]=O (acetyl radical) | 98.0 |
| C-C | CC(=O)OC[C]=O + CC(=O)c1c[c]ccc1 | 98.6 |
| C-H | [CH2]C(=O)OCC(=O)c1cccc(C(C)=O)c1 + [H] (hydrogen atom) | 98.8 |
| C-O | C[C]=O (acetyl radical) + CC(=O)c1cccc(C(=O)C[O])c1 | 100.5 |
| C-H | CC(=O)OCC(=O)c1[c]c(C(C)=O)ccc1 + [H] (hydrogen atom) | 111.2 |
| C-H | CC(=O)OCC(=O)c1[c]ccc(C(C)=O)c1 + [H] (hydrogen atom) | 111.8 |
| C-H | CC(=O)OCC(=O)c1cc[c]c(C(C)=O)c1 + [H] (hydrogen atom) | 112.1 |
| C-H | CC(=O)OCC(=O)c1c[c]cc(C(C)=O)c1 + [H] (hydrogen atom) | 113.1 |

### CC(=O)OCC(=O)c1cccc(C(C)C)c1

| bond | radicals formed | enthalpy of homolysis (kcal/mol) |
| --- | --- | --- |
| C-C | C[CH]c1cccc(C(=O)COC(C)=O)c1 + [CH3] (methyl radical) | 76.8 |
| C-O | CC([O])=O + [CH2]C(=O)c1cccc(C(C)C)c1 | 81.5 |
| C-C | [CH2]OC(C)=O + CC(C)c1cccc([C]=O)c1 | 81.8 |
| C-H | C[C](C)c1cccc(C(=O)COC(C)=O)c1 + [H] (hydrogen atom) | 88.3 |
| C-H | CC(=O)O[CH]C(=O)c1cccc(C(C)C)c1 + [H] (hydrogen atom) | 90.5 |
| C-C | [CH3] (methyl radical) + CC(C)c1cccc(C(=O)CO[C]=O)c1 | 96.0 |
| C-C | CC(=O)OC[C]=O + CC(C)c1c[c]ccc1 | 98.7 |
| C-H | [CH2]C(=O)OCC(=O)c1cccc(C(C)C)c1 + [H] (hydrogen atom) | 98.8 |
| C-O | C[C]=O (acetyl radical) + CC(C)c1cccc(C(=O)C[O])c1 | 100.1 |
| C-C | CC(=O)OCC(=O)c1c[c]ccc1 + C[CH]C (isopropyl radical) | 101.3 |
| C-H | [CH2]C(C)c1cccc(C(=O)COC(C)=O)c1 + [H] (hydrogen atom) | 101.6 |
| C-H | CC(=O)OCC(=O)c1[c]c(C(C)C)ccc1 + [H] (hydrogen atom) | 110.8 |
| C-H | CC(=O)OCC(=O)c1[c]ccc(C(C)C)c1 + [H] (hydrogen atom) | 111.8 |
| C-H | CC(=O)OCC(=O)c1cc[c]c(C(C)C)c1 + [H] (hydrogen atom) | 112.2 |
| C-H | CC(=O)OCC(=O)c1c[c]cc(C(C)C)c1 + [H] (hydrogen atom) | 112.8 |

### CC(=O)OCC(=O)c1cccc(C(F)(F)F)c1

| bond | radicals formed | enthalpy of homolysis (kcal/mol) |
| --- | --- | --- |
| C-O | CC([O])=O + [CH2]C(=O)c1cccc(C(F)(F)F)c1 | 81.1 |
| C-C | [CH2]OC(C)=O + O=[C]c1cccc(C(F)(F)F)c1 | 82.4 |
| C-H | CC(=O)O[CH]C(=O)c1cccc(C(F)(F)F)c1 + [H] (hydrogen atom) | 90.2 |
| C-C | [CH3] (methyl radical) + O=[C]OCC(=O)c1cccc(C(F)(F)F)c1 | 96.4 |
| C-C | CC(=O)OC[C]=O + FC(F)(F)c1c[c]ccc1 | 98.3 |
| C-H | [CH2]C(=O)OCC(=O)c1cccc(C(F)(F)F)c1 + [H] (hydrogen atom) | 98.9 |
| C-O | C[C]=O (acetyl radical) + [O]CC(=O)c1cccc(C(F)(F)F)c1 | 100.7 |
| C-C | CC(=O)OCC(=O)c1c[c]ccc1 + F[C](F)F | 109.8 |
| C-H | CC(=O)OCC(=O)c1[c]ccc(C(F)(F)F)c1 + [H] (hydrogen atom) | 112.3 |
| C-H | CC(=O)OCC(=O)c1[c]c(C(F)(F)F)ccc1 + [H] (hydrogen atom) | 113.0 |
| C-H | CC(=O)OCC(=O)c1c[c]cc(C(F)(F)F)c1 + [H] (hydrogen atom) | 113.5 |
| C-H | CC(=O)OCC(=O)c1cc[c]c(C(F)(F)F)c1 + [H] (hydrogen atom) | 114.4 |
| C-F | CC(=O)OCC(=O)c1cccc([C](F)F)c1 + [F] (fluorine atom) | 119.1 |

### CC(=O)OCC(=O)c1cccc(C(N)=O)c1

| bond | radicals formed | enthalpy of homolysis (kcal/mol) |
| --- | --- | --- |
| C-O | CC([O])=O + [CH2]C(=O)c1cccc(C(N)=O)c1 | 81.6 |
| C-C | [CH2]OC(C)=O + NC(=O)c1cccc([C]=O)c1 | 82.7 |
| C-H | CC(=O)O[CH]C(=O)c1cccc(C(N)=O)c1 + [H] (hydrogen atom) | 90.6 |
| C-C | [CH3] (methyl radical) + NC(=O)c1cccc(C(=O)CO[C]=O)c1 | 96.6 |
| C-H | [CH2]C(=O)OCC(=O)c1cccc(C(N)=O)c1 + [H] (hydrogen atom) | 98.7 |
| C-N | CC(=O)OCC(=O)c1cccc([C]=O)c1 + [NH2] (amino radical) | 99.2 |
| C-C | CC(=O)OC[C]=O + NC(=O)c1c[c]ccc1 | 99.2 |
| C-O | C[C]=O (acetyl radical) + NC(=O)c1cccc(C(=O)C[O])c1 | 100.5 |
| C-C | CC(=O)OCC(=O)c1c[c]ccc1 + N[C]=O | 101.1 |
| C-H | CC(=O)OCC(=O)c1[c]c(C(N)=O)ccc1 + [H] (hydrogen atom) | 109.5 |
| N-H | CC(=O)OCC(=O)c1cccc(C([NH])=O)c1 + [H] (hydrogen atom) | 111.2 |
| C-H | CC(=O)OCC(=O)c1cc[c]c(C(N)=O)c1 + [H] (hydrogen atom) | 111.5 |
| C-H | CC(=O)OCC(=O)c1[c]ccc(C(N)=O)c1 + [H] (hydrogen atom) | 112.1 |
| C-H | CC(=O)OCC(=O)c1c[c]cc(C(N)=O)c1 + [H] (hydrogen atom) | 113.0 |

### CC(=O)OCC(=O)c1cccc(C)c1

| bond | radicals formed | enthalpy of homolysis (kcal/mol) |
| --- | --- | --- |
| C-O | CC([O])=O + [CH2]C(=O)c1cccc(C)c1 | 81.7 |
| C-C | [CH2]OC(C)=O + Cc1cccc([C]=O)c1 | 81.8 |
| C-H | [CH2]c1cccc(C(=O)COC(C)=O)c1 + [H] (hydrogen atom) | 90.0 |
| C-H | CC(=O)O[CH]C(=O)c1cccc(C)c1 + [H] (hydrogen atom) | 90.5 |
| C-C | [CH3] (methyl radical) + Cc1cccc(C(=O)CO[C]=O)c1 | 95.8 |
| C-C | CC(=O)OC[C]=O + Cc1c[c]ccc1 | 98.6 |
| C-H | [CH2]C(=O)OCC(=O)c1cccc(C)c1 + [H] (hydrogen atom) | 98.8 |
| C-O | C[C]=O (acetyl radical) + Cc1cccc(C(=O)C[O])c1 | 100.3 |
| C-C | CC(=O)OCC(=O)c1c[c]ccc1 + [CH3] (methyl radical) | 103.6 |
| C-H | CC(=O)OCC(=O)c1[c]c(C)ccc1 + [H] (hydrogen atom) | 111.4 |
| C-H | CC(=O)OCC(=O)c1[c]ccc(C)c1 + [H] (hydrogen atom) | 111.9 |
| C-H | CC(=O)OCC(=O)c1cc[c]c(C)c1 + [H] (hydrogen atom) | 112.7 |
| C-H | CC(=O)OCC(=O)c1c[c]cc(C)c1 + [H] (hydrogen atom) | 112.8 |

### CC(=O)OCC(=O)c1cccc(C2CC2)c1

| bond | radicals formed | enthalpy of homolysis (kcal/mol) |
| --- | --- | --- |
| C-O | CC([O])=O + [CH2]C(=O)c1cccc(C2CC2)c1 | 81.3 |
| C-C | [CH2]OC(C)=O + O=[C]c1cccc(C2CC2)c1 | 81.7 |
| C-H | CC(=O)O[CH]C(=O)c1cccc(C2CC2)c1 + [H] (hydrogen atom) | 91.4 |
| C-C | [CH3] (methyl radical) + O=[C]OCC(=O)c1cccc(C2CC2)c1 | 96.0 |
| C-H | CC(=O)OCC(=O)c1cccc([C]2CC2)c1 + [H] (hydrogen atom) | 97.9 |
| C-C | CC(=O)OC[C]=O + [c]1cccc(C2CC2)c1 | 98.7 |
| C-H | [CH2]C(=O)OCC(=O)c1cccc(C2CC2)c1 + [H] (hydrogen atom) | 98.8 |
| C-O | C[C]=O (acetyl radical) + [O]CC(=O)c1cccc(C2CC2)c1 | 100.1 |
| C-H | CC(=O)OCC(=O)c1cccc(C2[CH]C2)c1 + [H] (hydrogen atom) | 108.1 |
| C-H | CC(=O)OCC(=O)c1[c]c(C2CC2)ccc1 + [H] (hydrogen atom) | 111.0 |
| C-H | CC(=O)OCC(=O)c1[c]ccc(C2CC2)c1 + [H] (hydrogen atom) | 111.8 |
| C-H | CC(=O)OCC(=O)c1cc[c]c(C2CC2)c1 + [H] (hydrogen atom) | 112.3 |
| C-H | CC(=O)OCC(=O)c1c[c]cc(C2CC2)c1 + [H] (hydrogen atom) | 112.8 |
| C-C | CC(=O)OCC(=O)c1c[c]ccc1 + [CH]1CC1 | 113.1 |